# Conformers, calculated (gas phase, atoms numbered as in the SMILES, hydrogens last, ±0.4 kJ/mol)

## C(#CC1CCCCC1)c1nnsn1

{"conformer": "1", "shape": "C2 on C3 equatorial", "relative_energy_kj_per_mol": 0.0}
{"conformer": "2", "shape": "differs in other angles", "relative_energy_kj_per_mol": 25.4}
{"conformer": "3", "shape": "differs in other angles", "relative_energy_kj_per_mol": 25.6}

## C(#C[C@H]1CCCC[C@H]2CCCC[C@@H]21)c1cccc2ncccc12

{"conformer": "1", "shape": "C7 on C8 equatorial; C3 on C13 equatorial", "relative_energy_kj_per_mol": 0.0}
{"conformer": "2", "shape": "C7 on C8 equatorial; C3 on C13 equatorial", "relative_energy_kj_per_mol": 5.4}
{"conformer": "3", "shape": "differs in other angles", "relative_energy_kj_per_mol": 11.2}
{"conformer": "4", "shape": "differs in other angles", "relative_energy_kj_per_mol": 12.2}
{"conformer": "5", "shape": "differs in other angles", "relative_energy_kj_per_mol": 15.4}

## C(#C[C@H]1CCCC[C@H]2c3ccccc3C[C@H]2C1)c1ncon1

{"conformer": "1", "shape": "differs in other angles", "relative_energy_kj_per_mol": 0.0}
{"conformer": "2", "shape": "differs in other angles", "relative_energy_kj_per_mol": 5.1}
{"conformer": "3", "shape": "differs in other angles", "relative_energy_kj_per_mol": 9.2}
{"conformer": "4", "shape": "differs in other angles", "relative_energy_kj_per_mol": 10.1}
{"conformer": "5", "shape": "differs in other angles", "relative_energy_kj_per_mol": 13.8}